**Tautomers (computed, gas phase, 298.15 K, from a machine-learned potential, ±0.5 kcal/mol)**

tautomer A	tautomer B	ΔH (A to B) (kcal/mol)	ΔG (A to B) (kcal/mol)
CC(=O)CC(C)=CS(C)(=O)=O	CC(O)=CC(C)=CS(C)(=O)=O	8.3	8.7
CC(=O)CC(C)=CS(C)(=O)=O	C=C(O)CC(C)=CS(C)(=O)=O	13.6	13.5